# Bonds broken and formed, computed (isolated molecules, 298.15 K, bond dissociation enthalpies in kJ/mol, ±2 kJ/mol)

O=C(CO)C(O)CCl + O -> O=C(O)CO + OCCCl
Broken: C-C in O=C(CO)C(O)CCl 335.6, O-H in O 496.4
Formed: C-O in O=C(O)CO 462.8, C-H in OCCCl 394.6
ΔH = 832.0 - 857.4 = -25.4 kJ/mol